## Computed conformers (isolated molecules, atoms numbered as in the SMILES, hydrogens last, ±0.004 eV)

### C#Cc1cccc(OCCC)c1

conformer: shape | ΔE (eV)
1: C6-C7-O8-C9 180°; C7-O8-C9-C10 -179°; O8-C9-C10-C11 63° | 0.000
2: C6-C7-O8-C9 -180°; C7-O8-C9-C10 -180°; O8-C9-C10-C11 -180° | 0.007
3: C6-C7-O8-C9 0°; C7-O8-C9-C10 178°; O8-C9-C10-C11 -65° | 0.011
4: C6-C7-O8-C9 0°; C7-O8-C9-C10 -180°; O8-C9-C10-C11 -180° | 0.018

### O[C@H]1CN[C@H]2C[C@@H](NCc3ccc4c(c3)NCCCC4)[C@H]2C1

1: H23-O1-C2-C3 -73°; C6-C7-N8-C9 177°; C7-N8-C9-C10 60°; N8-C9-C10-C11 80°; O1 on C2 equatorial; C6 on C5 axial; C7 on C21 axial | 0.000
2: H23-O1-C2-C3 -177°; C6-C7-N8-C9 -66°; C7-N8-C9-C10 -69°; N8-C9-C10-C11 -43°; O1 on C2 equatorial; C6 on C5 axial; C7 on C21 axial | 0.027
3: H23-O1-C2-C3 -177°; C6-C7-N8-C9 -67°; C7-N8-C9-C10 178°; N8-C9-C10-C11 -134°; O1 on C2 equatorial; C6 on C5 axial; C7 on C21 axial | 0.027
4: H23-O1-C2-C3 -58°; C6-C7-N8-C9 -67°; C7-N8-C9-C10 -70°; N8-C9-C10-C11 -44° | 0.070
5: H23-O1-C2-C3 -62°; C6-C7-N8-C9 -175°; C7-N8-C9-C10 180°; N8-C9-C10-C11 64° | 0.089

### CS(=O)(=O)c1ccc(C2CCC2)cc1

1: C1-S2-C5-C6 -90°; C7-C8-C9-C10 -37° | 0.000
2: C1-S2-C5-C6 -90°; C7-C8-C9-C10 144° | 0.001
3: C1-S2-C5-C6 -92°; C7-C8-C9-C10 158° | 0.063
4: C1-S2-C5-C6 -90°; C7-C8-C9-C10 -16° | 0.065

### C=Cc1c[nH]c(C=O)n1

1: C1-C2-C3-C4 180°; N5-C6-C7-O8 0° | 0.000
2: C1-C2-C3-C4 1°; N5-C6-C7-O8 0° | 0.039
3: C1-C2-C3-C4 -180°; N5-C6-C7-O8 180° | 0.279
4: C1-C2-C3-C4 1°; N5-C6-C7-O8 180° | 0.321

### CC(=O)OC/C=C/C(=O)CC(N)=O

1: C1-C2-O4-C5 180°; C2-O4-C5-C6 178°; O4-C5-C6-C7 1°; C6-C7-C8-O9 3°; C7-C8-C10-C11 162°; hydrogen bond N12-H···O9 1.96 Å | 0.000
2: C1-C2-O4-C5 -179°; C2-O4-C5-C6 87°; O4-C5-C6-C7 1°; C6-C7-C8-O9 0°; C7-C8-C10-C11 161°; hydrogen bond N12-H···O9 1.96 Å | 0.010
3: C1-C2-O4-C5 -179°; C2-O4-C5-C6 -179°; O4-C5-C6-C7 0°; C6-C7-C8-O9 -175°; C7-C8-C10-C11 162°; hydrogen bond N12-H···O9 1.95 Å | 0.017
4: C1-C2-O4-C5 -180°; C2-O4-C5-C6 -82°; O4-C5-C6-C7 123°; C6-C7-C8-O9 -165°; C7-C8-C10-C11 -89° | 0.031
5: C1-C2-O4-C5 178°; C2-O4-C5-C6 -82°; O4-C5-C6-C7 119°; C6-C7-C8-O9 -1°; C7-C8-C10-C11 157°; hydrogen bond N12-H···O9 1.97 Å | 0.035

### CC(=O)OC/C=C\C(=O)CC(N)=O

1: C1-C2-O4-C5 -178°; C2-O4-C5-C6 -75°; O4-C5-C6-C7 -178°; C6-C7-C8-O9 2°; C7-C8-C10-C11 -141°; hydrogen bond N12-H···O9 2.01 Å | 0.000
2: C1-C2-O4-C5 180°; C2-O4-C5-C6 81°; O4-C5-C6-C7 -113°; C6-C7-C8-O9 -47°; C7-C8-C10-C11 -167°; hydrogen bond N12-H···O3 2.11 Å | 0.010
3: C1-C2-O4-C5 -179°; C2-O4-C5-C6 -179°; O4-C5-C6-C7 179°; C6-C7-C8-O9 1°; C7-C8-C10-C11 -153°; hydrogen bond N12-H···O9 1.97 Å | 0.013
4: C1-C2-O4-C5 -179°; C2-O4-C5-C6 179°; O4-C5-C6-C7 179°; C6-C7-C8-O9 1°; C7-C8-C10-C11 -136°; hydrogen bond N12-H···O9 2.03 Å | 0.014
5: C1-C2-O4-C5 179°; C2-O4-C5-C6 170°; O4-C5-C6-C7 28°; C6-C7-C8-O9 -135°; C7-C8-C10-C11 -139°; hydrogen bond N12-H···O9 2.02 Å | 0.049